Bond dissociation enthalpy by substituent, computed (isolated molecules, 298.15 K, ±2 kJ/mol)

substituent: molecule | product | bond dissociation enthalpy (kJ/mol)
methylthio: CSc1cccc(NC(=O)CC(F)(F)F)c1 | CSc1cccc(NC(=O)[CH]C(F)(F)F)c1 + [H] | 417
carbamoyl: NC(=O)c1cccc(NC(=O)CC(F)(F)F)c1 | NC(=O)c1cccc(NC(=O)[CH]C(F)(F)F)c1 + [H] | 418
acetoxy: CC(=O)Oc1cccc(NC(=O)CC(F)(F)F)c1 | CC(=O)Oc1cccc(NC(=O)[CH]C(F)(F)F)c1 + [H] | 418
cyano: N#Cc1cccc(NC(=O)CC(F)(F)F)c1 | N#Cc1cccc(NC(=O)[CH]C(F)(F)F)c1 + [H] | 418
hydroxy: O=C(CC(F)(F)F)Nc1cccc(O)c1 | O=C([CH]C(F)(F)F)Nc1cccc(O)c1 + [H] | 421
methoxy: COc1cccc(NC(=O)CC(F)(F)F)c1 | COc1cccc(NC(=O)[CH]C(F)(F)F)c1 + [H] | 417
dimethylamino: CN(C)c1cccc(NC(=O)CC(F)(F)F)c1 | CN(C)c1cccc(NC(=O)[CH]C(F)(F)F)c1 + [H] | 417
isopropyl: CC(C)c1cccc(NC(=O)CC(F)(F)F)c1 | CC(C)c1cccc(NC(=O)[CH]C(F)(F)F)c1 + [H] | 417
chloro: O=C(CC(F)(F)F)Nc1cccc(Cl)c1 | O=C([CH]C(F)(F)F)Nc1cccc(Cl)c1 + [H] | 418
amino: Nc1cccc(NC(=O)CC(F)(F)F)c1 | Nc1cccc(NC(=O)[CH]C(F)(F)F)c1 + [H] | 417
nitro: O=C(CC(F)(F)F)Nc1cccc([N+](=O)[O-])c1 | O=C([CH]C(F)(F)F)Nc1cccc([N+](=O)[O-])c1 + [H] | 418
cyclopropyl: O=C(CC(F)(F)F)Nc1cccc(C2CC2)c1 | O=C([CH]C(F)(F)F)Nc1cccc(C2CC2)c1 + [H] | 417
bromo: O=C(CC(F)(F)F)Nc1cccc(Br)c1 | O=C([CH]C(F)(F)F)Nc1cccc(Br)c1 + [H] | 418
tert-butyl: CC(C)(C)c1cccc(NC(=O)CC(F)(F)F)c1 | CC(C)(C)c1cccc(NC(=O)[CH]C(F)(F)F)c1 + [H] | 417
ethynyl: C#Cc1cccc(NC(=O)CC(F)(F)F)c1 | C#Cc1cccc(NC(=O)[CH]C(F)(F)F)c1 + [H] | 419
aminomethyl: NCc1cccc(NC(=O)CC(F)(F)F)c1 | NCc1cccc(NC(=O)[CH]C(F)(F)F)c1 + [H] | 417
methyl: Cc1cccc(NC(=O)CC(F)(F)F)c1 | Cc1cccc(NC(=O)[CH]C(F)(F)F)c1 + [H] | 418
carboxy: O=C(CC(F)(F)F)Nc1cccc(C(=O)O)c1 | O=C([CH]C(F)(F)F)Nc1cccc(C(=O)O)c1 + [H] | 418
H: O=C(CC(F)(F)F)Nc1ccccc1 | O=C([CH]C(F)(F)F)Nc1ccccc1 + [H] | 417
ethyl: CCc1cccc(NC(=O)CC(F)(F)F)c1 | CCc1cccc(NC(=O)[CH]C(F)(F)F)c1 + [H] | 417
methoxycarbonyl: COC(=O)c1cccc(NC(=O)CC(F)(F)F)c1 | COC(=O)c1cccc(NC(=O)[CH]C(F)(F)F)c1 + [H] | 418
mercapto: O=C(CC(F)(F)F)Nc1cccc(S)c1 | O=C([CH]C(F)(F)F)Nc1cccc(S)c1 + [H] | 417
fluoro: O=C(CC(F)(F)F)Nc1cccc(F)c1 | O=C([CH]C(F)(F)F)Nc1cccc(F)c1 + [H] | 418
vinyl: C=Cc1cccc(NC(=O)CC(F)(F)F)c1 | C=Cc1cccc(NC(=O)[CH]C(F)(F)F)c1 + [H] | 417
acetamido: CC(=O)Nc1cccc(NC(=O)CC(F)(F)F)c1 | CC(=O)Nc1cccc(NC(=O)[CH]C(F)(F)F)c1 + [H] | 417
hydroxymethyl: O=C(CC(F)(F)F)Nc1cccc(CO)c1 | O=C([CH]C(F)(F)F)Nc1cccc(CO)c1 + [H] | 418
methylsulfonyl: CS(=O)(=O)c1cccc(NC(=O)CC(F)(F)F)c1 | CS(=O)(=O)c1cccc(NC(=O)[CH]C(F)(F)F)c1 + [H] | 419
acetyl: CC(=O)c1cccc(NC(=O)CC(F)(F)F)c1 | CC(=O)c1cccc(NC(=O)[CH]C(F)(F)F)c1 + [H] | 418
formyl: O=Cc1cccc(NC(=O)CC(F)(F)F)c1 | O=Cc1cccc(NC(=O)[CH]C(F)(F)F)c1 + [H] | 418
trifluoromethyl: O=C(CC(F)(F)F)Nc1cccc(C(F)(F)F)c1 | O=C([CH]C(F)(F)F)Nc1cccc(C(F)(F)F)c1 + [H] | 419

methylthio: CSNC(=O)NCCl | CS[N]C(=O)NCCl + [H] | 367
ethyl: CCNC(=O)NCCl | CC[N]C(=O)NCCl + [H] | 432
2-oxopropyl: CC(=O)CNC(=O)NCCl | CC(=O)C[N]C(=O)NCCl + [H] | 442
4-fluorophenyl: O=C(NCCl)Nc1ccc(F)cc1 | O=C([N]c1ccc(F)cc1)NCCl + [H] | 379
chloromethyl: O=C(NCCl)NCCl | O=C([N]CCl)NCCl + [H] | 446
benzyl: O=C(NCCl)NCc1ccccc1 | O=C([N]Cc1ccccc1)NCCl + [H] | 432
H: NC(=O)NCCl | [NH]C(=O)NCCl + [H] | 456
2-hydroxyethyl: O=C(NCCl)NCCO | O=C([N]CCO)NCCl + [H] | 435
bromo: O=C(NBr)NCCl | O=C([N]Br)NCCl + [H] | 398
aminomethyl: NCNC(=O)NCCl | NC[N]C(=O)NCCl + [H] | 433
methoxymethyl: COCNC(=O)NCCl | COC[N]C(=O)NCCl + [H] | 441